Enthalpies of isomers (computed, gas phase, 298.15 K, ±0.4 kcal/mol)

C6H12N2OSi:

isomer: enthalpy above the lowest of these (kcal/mol)
CN(CCC#N)C(=O)C[SiH3]: 0.0
C[Si](C)(C)CC(=O)C=[N+]=[N-]: 0.1
CC(=O)CC[C@@](N)([SiH3])C#N: 9.5
C[Si](C)(C)C/C(C#N)=N\O: 10.7

C7H12O2S:

CCOC(=O)[C@@H]1CCSC1: 0.0
COC(=O)[C@@H]1CCC[C@H]1S: 3.4
C=C[C@@H](CSC)OC(C)=O: 16.3
C=CCSC(=O)CCCO: 23.4

C9H19ClNOP:

CN(CCl)[C@@H]1CC[C@@H](P(C)C)CO1: 0.0
CN(CCl)[C@@H]1CC[C@H](P(C)C)CO1: 0.7

C4H6BrNO2:

O=C(O)C[N@@]1C[C@@H]1Br: 0.0
COC(=O)N1C[C@@H]1Br: 3.4